Conformers, calculated (isolated molecules, atoms numbered as in the SMILES, hydrogens last, ±0.1 kcal/mol):

N#CCC1=CCC[C@H]1CCO

conformer: shape, energy above the lowest (kcal/mol)
1: C2-C3-C4-C5 -116°; C7-C8-C9-C10 -149°; C8-C9-C10-O11 -64°; C9-C10-O11-H24 -70°, 0.00
2: C2-C3-C4-C5 3°; C7-C8-C9-C10 -62°; C8-C9-C10-O11 -59°; C9-C10-O11-H24 -69°, 0.07
3: C2-C3-C4-C5 1°; C7-C8-C9-C10 -63°; C8-C9-C10-O11 -177°; C9-C10-O11-H24 -177°, 0.10
4: C2-C3-C4-C5 125°; C7-C8-C9-C10 -63°; C8-C9-C10-O11 179°; C9-C10-O11-H24 64°, 0.13
5: C2-C3-C4-C5 3°; C7-C8-C9-C10 66°; C8-C9-C10-O11 83°; C9-C10-O11-H24 -169°, 0.19

N#CCC1=CCC[C@H]1O

1: C2-C3-C4-C5 2°; C7-C8-O9-H18 60°, 0.00
2: C2-C3-C4-C5 1°; C7-C8-O9-H18 -74°, 0.15
3: C2-C3-C4-C5 117°; C7-C8-O9-H18 -87°, 0.50
4: C2-C3-C4-C5 -132°; C7-C8-O9-H18 176°, 0.82
5: C2-C3-C4-C5 5°; C7-C8-O9-H18 -170°, 1.85